## Calculated enthalpies of homolysis (gas phase, 298.15 K, ±0.5 kcal/mol)

### CC(C)CN(C)C(=O)CC(=O)O

{"bond": "C-C", "radicals_formed": "[CH3] (methyl radical) + C[CH]CN(C)C(=O)CC(=O)O", "enthalpy_of_homolysis_kcal_per_mol": 89.1}
{"bond": "C-C", "radicals_formed": "C[CH]C (isopropyl radical) + [CH2]N(C)C(=O)CC(=O)O", "enthalpy_of_homolysis_kcal_per_mol": 81.9}
{"bond": "C-N", "radicals_formed": "[CH2]C(C)C + C[N]C(=O)CC(=O)O", "enthalpy_of_homolysis_kcal_per_mol": 92.5}
{"bond": "C-N", "radicals_formed": "CC(C)C[N]C(=O)CC(=O)O + [CH3] (methyl radical)", "enthalpy_of_homolysis_kcal_per_mol": 90.5}
{"bond": "C-N", "radicals_formed": "C[N]CC(C)C + O=[C]CC(=O)O", "enthalpy_of_homolysis_kcal_per_mol": 94.8}
{"bond": "C-C", "radicals_formed": "CC(C)CN(C)[C]=O + [CH2]C(=O)O", "enthalpy_of_homolysis_kcal_per_mol": 82.6}
{"bond": "C-C", "radicals_formed": "[CH2]C(=O)N(C)CC(C)C + O=[C]O", "enthalpy_of_homolysis_kcal_per_mol": 90.8}
{"bond": "C-O", "radicals_formed": "CC(C)CN(C)C(=O)C[C]=O + [OH] (hydroxyl radical)", "enthalpy_of_homolysis_kcal_per_mol": 112.6}
{"bond": "C-H", "radicals_formed": "[CH2]C(C)CN(C)C(=O)CC(=O)O + [H] (hydrogen atom)", "enthalpy_of_homolysis_kcal_per_mol": 101.8}
{"bond": "C-H", "radicals_formed": "C[C](C)CN(C)C(=O)CC(=O)O + [H] (hydrogen atom)", "enthalpy_of_homolysis_kcal_per_mol": 97.2}
{"bond": "C-H", "radicals_formed": "CC(C)[CH]N(C)C(=O)CC(=O)O + [H] (hydrogen atom)", "enthalpy_of_homolysis_kcal_per_mol": 96.3}
{"bond": "C-H", "radicals_formed": "[CH2]N(CC(C)C)C(=O)CC(=O)O + [H] (hydrogen atom)", "enthalpy_of_homolysis_kcal_per_mol": 93.1}
{"bond": "C-H", "radicals_formed": "CC(C)CN(C)C(=O)[CH]C(=O)O + [H] (hydrogen atom)", "enthalpy_of_homolysis_kcal_per_mol": 92.9}
{"bond": "O-H", "radicals_formed": "CC(C)CN(C)C(=O)CC([O])=O + [H] (hydrogen atom)", "enthalpy_of_homolysis_kcal_per_mol": 112.1}

### CC(C)CN(C)C(=O)CC(N)=O

{"bond": "C-C", "radicals_formed": "[CH3] (methyl radical) + C[CH]CN(C)C(=O)CC(N)=O", "enthalpy_of_homolysis_kcal_per_mol": 89.1}
{"bond": "C-C", "radicals_formed": "C[CH]C (isopropyl radical) + [CH2]N(C)C(=O)CC(N)=O", "enthalpy_of_homolysis_kcal_per_mol": 81.9}
{"bond": "C-N", "radicals_formed": "[CH2]C(C)C + C[N]C(=O)CC(N)=O", "enthalpy_of_homolysis_kcal_per_mol": 92.6}
{"bond": "C-N", "radicals_formed": "CC(C)C[N]C(=O)CC(N)=O + [CH3] (methyl radical)", "enthalpy_of_homolysis_kcal_per_mol": 90.4}
{"bond": "C-N", "radicals_formed": "C[N]CC(C)C + NC(=O)C[C]=O", "enthalpy_of_homolysis_kcal_per_mol": 93.9}
{"bond": "C-C", "radicals_formed": "CC(C)CN(C)[C]=O + [CH2]C(N)=O", "enthalpy_of_homolysis_kcal_per_mol": 84.7}
{"bond": "C-C", "radicals_formed": "[CH2]C(=O)N(C)CC(C)C + N[C]=O", "enthalpy_of_homolysis_kcal_per_mol": 86.9}
{"bond": "C-N", "radicals_formed": "CC(C)CN(C)C(=O)C[C]=O + [NH2] (amino radical)", "enthalpy_of_homolysis_kcal_per_mol": 103.5}
{"bond": "C-H", "radicals_formed": "[CH2]C(C)CN(C)C(=O)CC(N)=O + [H] (hydrogen atom)", "enthalpy_of_homolysis_kcal_per_mol": 102.4}
{"bond": "C-H", "radicals_formed": "C[C](C)CN(C)C(=O)CC(N)=O + [H] (hydrogen atom)", "enthalpy_of_homolysis_kcal_per_mol": 97.1}
{"bond": "C-H", "radicals_formed": "CC(C)[CH]N(C)C(=O)CC(N)=O + [H] (hydrogen atom)", "enthalpy_of_homolysis_kcal_per_mol": 95.5}
{"bond": "C-H", "radicals_formed": "[CH2]N(CC(C)C)C(=O)CC(N)=O + [H] (hydrogen atom)", "enthalpy_of_homolysis_kcal_per_mol": 93.3}
{"bond": "C-H", "radicals_formed": "CC(C)CN(C)C(=O)[CH]C(N)=O + [H] (hydrogen atom)", "enthalpy_of_homolysis_kcal_per_mol": 93.6}
{"bond": "N-H", "radicals_formed": "CC(C)CN(C)C(=O)CC([NH])=O + [H] (hydrogen atom)", "enthalpy_of_homolysis_kcal_per_mol": 115.3}

### CC(C)CN(C)C(=O)CC1CC1

{"bond": "C-C", "radicals_formed": "[CH3] (methyl radical) + C[CH]CN(C)C(=O)CC1CC1", "enthalpy_of_homolysis_kcal_per_mol": 87.9}
{"bond": "C-C", "radicals_formed": "C[CH]C (isopropyl radical) + [CH2]N(C)C(=O)CC1CC1", "enthalpy_of_homolysis_kcal_per_mol": 81.2}
{"bond": "C-N", "radicals_formed": "[CH2]C(C)C + C[N]C(=O)CC1CC1", "enthalpy_of_homolysis_kcal_per_mol": 89.4}
{"bond": "C-N", "radicals_formed": "CC(C)C[N]C(=O)CC1CC1 + [CH3] (methyl radical)", "enthalpy_of_homolysis_kcal_per_mol": 87.3}
{"bond": "C-N", "radicals_formed": "C[N]CC(C)C + O=[C]CC1CC1", "enthalpy_of_homolysis_kcal_per_mol": 89.3}
{"bond": "C-C", "radicals_formed": "CC(C)CN(C)[C]=O + [CH2]C1CC1", "enthalpy_of_homolysis_kcal_per_mol": 81.2}
{"bond": "C-C", "radicals_formed": "[CH2]C(=O)N(C)CC(C)C + [CH]1CC1", "enthalpy_of_homolysis_kcal_per_mol": 94.3}
{"bond": "C-H", "radicals_formed": "[CH2]C(C)CN(C)C(=O)CC1CC1 + [H] (hydrogen atom)", "enthalpy_of_homolysis_kcal_per_mol": 101.1}
{"bond": "C-H", "radicals_formed": "C[C](C)CN(C)C(=O)CC1CC1 + [H] (hydrogen atom)", "enthalpy_of_homolysis_kcal_per_mol": 96.5}
{"bond": "C-H", "radicals_formed": "CC(C)[CH]N(C)C(=O)CC1CC1 + [H] (hydrogen atom)", "enthalpy_of_homolysis_kcal_per_mol": 93.0}
{"bond": "C-H", "radicals_formed": "[CH2]N(CC(C)C)C(=O)CC1CC1 + [H] (hydrogen atom)", "enthalpy_of_homolysis_kcal_per_mol": 91.1}
{"bond": "C-H", "radicals_formed": "CC(C)CN(C)C(=O)[CH]C1CC1 + [H] (hydrogen atom)", "enthalpy_of_homolysis_kcal_per_mol": 90.3}
{"bond": "C-H", "radicals_formed": "CC(C)CN(C)C(=O)C[C]1CC1 + [H] (hydrogen atom)", "enthalpy_of_homolysis_kcal_per_mol": 105.3}
{"bond": "C-H", "radicals_formed": "CC(C)CN(C)C(=O)CC1[CH]C1 + [H] (hydrogen atom)", "enthalpy_of_homolysis_kcal_per_mol": 108.1}

### CC(C)CN(C)C(=O)CCN

{"bond": "C-C", "radicals_formed": "[CH3] (methyl radical) + C[CH]CN(C)C(=O)CCN", "enthalpy_of_homolysis_kcal_per_mol": 88.7}
{"bond": "C-C", "radicals_formed": "C[CH]C (isopropyl radical) + [CH2]N(C)C(=O)CCN", "enthalpy_of_homolysis_kcal_per_mol": 80.6}
{"bond": "C-N", "radicals_formed": "[CH2]C(C)C + C[N]C(=O)CCN", "enthalpy_of_homolysis_kcal_per_mol": 91.1}
{"bond": "C-N", "radicals_formed": "CC(C)C[N]C(=O)CCN + [CH3] (methyl radical)", "enthalpy_of_homolysis_kcal_per_mol": 89.2}
{"bond": "C-N", "radicals_formed": "C[N]CC(C)C + NCC[C]=O", "enthalpy_of_homolysis_kcal_per_mol": 91.6}
{"bond": "C-C", "radicals_formed": "CC(C)CN(C)[C]=O + [CH2]CN", "enthalpy_of_homolysis_kcal_per_mol": 87.6}
{"bond": "C-C", "radicals_formed": "[CH2]C(=O)N(C)CC(C)C + [CH2]N", "enthalpy_of_homolysis_kcal_per_mol": 81.4}
{"bond": "C-N", "radicals_formed": "[CH2]CC(=O)N(C)CC(C)C + [NH2] (amino radical)", "enthalpy_of_homolysis_kcal_per_mol": 87.8}
{"bond": "C-H", "radicals_formed": "[CH2]C(C)CN(C)C(=O)CCN + [H] (hydrogen atom)", "enthalpy_of_homolysis_kcal_per_mol": 102.0}
{"bond": "C-H", "radicals_formed": "C[C](C)CN(C)C(=O)CCN + [H] (hydrogen atom)", "enthalpy_of_homolysis_kcal_per_mol": 96.9}
{"bond": "C-H", "radicals_formed": "CC(C)[CH]N(C)C(=O)CCN + [H] (hydrogen atom)", "enthalpy_of_homolysis_kcal_per_mol": 96.7}
{"bond": "C-H", "radicals_formed": "[CH2]N(CC(C)C)C(=O)CCN + [H] (hydrogen atom)", "enthalpy_of_homolysis_kcal_per_mol": 92.6}
{"bond": "C-H", "radicals_formed": "CC(C)CN(C)C(=O)[CH]CN + [H] (hydrogen atom)", "enthalpy_of_homolysis_kcal_per_mol": 96.1}
{"bond": "C-H", "radicals_formed": "CC(C)CN(C)C(=O)C[CH]N + [H] (hydrogen atom)", "enthalpy_of_homolysis_kcal_per_mol": 95.0}
{"bond": "N-H", "radicals_formed": "CC(C)CN(C)C(=O)CC[NH] + [H] (hydrogen atom)", "enthalpy_of_homolysis_kcal_per_mol": 101.3}

### CC(C)CN(C)C(=O)CCO

{"bond": "C-C", "radicals_formed": "[CH3] (methyl radical) + C[CH]CN(C)C(=O)CCO", "enthalpy_of_homolysis_kcal_per_mol": 88.9}
{"bond": "C-C", "radicals_formed": "C[CH]C (isopropyl radical) + [CH2]N(C)C(=O)CCO", "enthalpy_of_homolysis_kcal_per_mol": 80.9}
{"bond": "C-N", "radicals_formed": "[CH2]C(C)C + C[N]C(=O)CCO", "enthalpy_of_homolysis_kcal_per_mol": 91.6}
{"bond": "C-N", "radicals_formed": "CC(C)C[N]C(=O)CCO + [CH3] (methyl radical)", "enthalpy_of_homolysis_kcal_per_mol": 89.6}
{"bond": "C-N", "radicals_formed": "C[N]CC(C)C + O=[C]CCO", "enthalpy_of_homolysis_kcal_per_mol": 92.9}
{"bond": "C-C", "radicals_formed": "CC(C)CN(C)[C]=O + [CH2]CO", "enthalpy_of_homolysis_kcal_per_mol": 89.0}
{"bond": "C-C", "radicals_formed": "[CH2]C(=O)N(C)CC(C)C + [CH2]O", "enthalpy_of_homolysis_kcal_per_mol": 87.2}
{"bond": "C-O", "radicals_formed": "[CH2]CC(=O)N(C)CC(C)C + [OH] (hydroxyl radical)", "enthalpy_of_homolysis_kcal_per_mol": 97.9}
{"bond": "C-H", "radicals_formed": "[CH2]C(C)CN(C)C(=O)CCO + [H] (hydrogen atom)", "enthalpy_of_homolysis_kcal_per_mol": 101.8}
{"bond": "C-H", "radicals_formed": "C[C](C)CN(C)C(=O)CCO + [H] (hydrogen atom)", "enthalpy_of_homolysis_kcal_per_mol": 97.1}
{"bond": "C-H", "radicals_formed": "CC(C)[CH]N(C)C(=O)CCO + [H] (hydrogen atom)", "enthalpy_of_homolysis_kcal_per_mol": 97.6}
{"bond": "C-H", "radicals_formed": "[CH2]N(CC(C)C)C(=O)CCO + [H] (hydrogen atom)", "enthalpy_of_homolysis_kcal_per_mol": 93.3}
{"bond": "C-H", "radicals_formed": "CC(C)CN(C)C(=O)[CH]CO + [H] (hydrogen atom)", "enthalpy_of_homolysis_kcal_per_mol": 96.6}
{"bond": "C-H", "radicals_formed": "CC(C)CN(C)C(=O)C[CH]O + [H] (hydrogen atom)", "enthalpy_of_homolysis_kcal_per_mol": 94.8}
{"bond": "O-H", "radicals_formed": "CC(C)CN(C)C(=O)CC[O] + [H] (hydrogen atom)", "enthalpy_of_homolysis_kcal_per_mol": 108.3}

### CC(C)CN(C)C(=O)CN

{"bond": "C-C", "radicals_formed": "[CH3] (methyl radical) + C[CH]CN(C)C(=O)CN", "enthalpy_of_homolysis_kcal_per_mol": 88.7}
{"bond": "C-C", "radicals_formed": "C[CH]C (isopropyl radical) + [CH2]N(C)C(=O)CN", "enthalpy_of_homolysis_kcal_per_mol": 80.4}
{"bond": "C-N", "radicals_formed": "[CH2]C(C)C + C[N]C(=O)CN", "enthalpy_of_homolysis_kcal_per_mol": 90.2}
{"bond": "C-N", "radicals_formed": "CC(C)C[N]C(=O)CN + [CH3] (methyl radical)", "enthalpy_of_homolysis_kcal_per_mol": 88.3}
{"bond": "C-N", "radicals_formed": "C[N]CC(C)C + NC[C]=O", "enthalpy_of_homolysis_kcal_per_mol": 90.0}
{"bond": "C-C", "radicals_formed": "CC(C)CN(C)[C]=O + [CH2]N", "enthalpy_of_homolysis_kcal_per_mol": 78.5}
{"bond": "C-N", "radicals_formed": "[CH2]C(=O)N(C)CC(C)C + [NH2] (amino radical)", "enthalpy_of_homolysis_kcal_per_mol": 83.1}
{"bond": "C-H", "radicals_formed": "[CH2]C(C)CN(C)C(=O)CN + [H] (hydrogen atom)", "enthalpy_of_homolysis_kcal_per_mol": 101.7}
{"bond": "C-H", "radicals_formed": "C[C](C)CN(C)C(=O)CN + [H] (hydrogen atom)", "enthalpy_of_homolysis_kcal_per_mol": 96.9}
{"bond": "C-H", "radicals_formed": "CC(C)[CH]N(C)C(=O)CN + [H] (hydrogen atom)", "enthalpy_of_homolysis_kcal_per_mol": 93.7}
{"bond": "C-H", "radicals_formed": "[CH2]N(CC(C)C)C(=O)CN + [H] (hydrogen atom)", "enthalpy_of_homolysis_kcal_per_mol": 91.8}
{"bond": "C-H", "radicals_formed": "CC(C)CN(C)C(=O)[CH]N + [H] (hydrogen atom)", "enthalpy_of_homolysis_kcal_per_mol": 81.2}
{"bond": "N-H", "radicals_formed": "CC(C)CN(C)C(=O)C[NH] + [H] (hydrogen atom)", "enthalpy_of_homolysis_kcal_per_mol": 99.6}

### CC(C)CN(C)C(=O)CO

{"bond": "C-C", "radicals_formed": "[CH3] (methyl radical) + C[CH]CN(C)C(=O)CO", "enthalpy_of_homolysis_kcal_per_mol": 88.8}
{"bond": "C-C", "radicals_formed": "C[CH]C (isopropyl radical) + [CH2]N(C)C(=O)CO", "enthalpy_of_homolysis_kcal_per_mol": 81.3}
{"bond": "C-N", "radicals_formed": "[CH2]C(C)C + C[N]C(=O)CO", "enthalpy_of_homolysis_kcal_per_mol": 92.3}
{"bond": "C-N", "radicals_formed": "CC(C)C[N]C(=O)CO + [CH3] (methyl radical)", "enthalpy_of_homolysis_kcal_per_mol": 90.1}
{"bond": "C-N", "radicals_formed": "C[N]CC(C)C + O=[C]CO", "enthalpy_of_homolysis_kcal_per_mol": 94.3}
{"bond": "C-C", "radicals_formed": "CC(C)CN(C)[C]=O + [CH2]O", "enthalpy_of_homolysis_kcal_per_mol": 84.9}
{"bond": "C-O", "radicals_formed": "[CH2]C(=O)N(C)CC(C)C + [OH] (hydroxyl radical)", "enthalpy_of_homolysis_kcal_per_mol": 93.8}
{"bond": "C-H", "radicals_formed": "[CH2]C(C)CN(C)C(=O)CO + [H] (hydrogen atom)", "enthalpy_of_homolysis_kcal_per_mol": 102.3}
{"bond": "C-H", "radicals_formed": "C[C](C)CN(C)C(=O)CO + [H] (hydrogen atom)", "enthalpy_of_homolysis_kcal_per_mol": 97.0}
{"bond": "C-H", "radicals_formed": "CC(C)[CH]N(C)C(=O)CO + [H] (hydrogen atom)", "enthalpy_of_homolysis_kcal_per_mol": 95.7}
{"bond": "C-H", "radicals_formed": "[CH2]N(CC(C)C)C(=O)CO + [H] (hydrogen atom)", "enthalpy_of_homolysis_kcal_per_mol": 92.7}
{"bond": "C-H", "radicals_formed": "CC(C)CN(C)C(=O)[CH]O + [H] (hydrogen atom)", "enthalpy_of_homolysis_kcal_per_mol": 85.5}
{"bond": "O-H", "radicals_formed": "CC(C)CN(C)C(=O)C[O] + [H] (hydrogen atom)", "enthalpy_of_homolysis_kcal_per_mol": 109.6}